# Calculated geometry (isolated molecules, Å, at the energy minimum)

## C/C=C/[C@@H]1C[C@H]1CC(=O)O, C8H12O2

22
C/C=C/[C@@H]1C[C@H]1CC(=O)O
C 2.639 -0.972 -2.136
C 1.511 -0.567 -1.243
C 0.350 -0.074 -1.678
C -0.769 0.330 -0.794
C -1.036 1.793 -0.521
C -0.508 0.901 0.567
C -1.396 0.522 1.714
C -0.919 -0.721 2.416
O 0.128 -1.282 2.228
O -1.816 -1.148 3.331
H 3.539 -0.397 -1.915
H 2.891 -2.023 -1.992
H 2.386 -0.821 -3.184
H 1.651 -0.698 -0.175
H 0.189 0.036 -2.747
H -1.664 -0.277 -0.877
H -0.353 2.509 -0.953
H -2.065 2.117 -0.458
H 0.533 1.034 0.825
H -1.445 1.314 2.464
H -2.422 0.354 1.384
H -1.427 -1.928 3.745

Rotational constants (GHz): 2.075, 0.730, 0.573

## C/C=C\[C@@H]1C[C@@H]1CC(=O)O, C8H12O2

22
C/C=C\[C@@H]1C[C@@H]1CC(=O)O
C -0.113 2.604 0.048
C 0.555 1.751 -0.983
C 1.147 0.573 -0.759
C 1.261 -0.078 0.570
C 1.802 -1.480 0.669
C 0.346 -1.231 0.928
C -0.681 -1.681 -0.067
C -1.905 -0.805 -0.057
O -2.161 0.047 0.752
O -2.733 -1.103 -1.082
H -0.181 2.102 1.010
H 0.421 3.547 0.177
H -1.128 2.850 -0.265
H 0.556 2.130 -1.998
H 1.582 0.050 -1.603
H 1.498 0.580 1.393
H 2.064 -1.966 -0.261
H 2.436 -1.728 1.506
H 0.023 -1.259 1.958
H -1.012 -2.702 0.137
H -0.284 -1.686 -1.082
H -3.493 -0.515 -0.992

Rotational constants (GHz): 1.521, 1.166, 0.809

## C[C@@H](c1nnc(N)c(C(=O)C[P@@](C)CNN)n1)N1CCCNC1, C13H25N8OP

48
C[C@@H](c1nnc(N)c(C(=O)C[P@@](C)CNN)n1)N1CCCNC1
C 2.854 1.746 1.184
C 1.457 2.089 1.673
C 0.450 2.102 0.541
N -0.539 3.001 0.631
N -1.485 3.019 -0.286
C -1.436 2.143 -1.305
N -2.467 2.183 -2.173
C -0.349 1.239 -1.406
C -0.183 0.314 -2.569
O -0.998 0.341 -3.484
C 0.960 -0.639 -2.555
P 0.476 -2.352 -1.990
C -0.822 -2.031 -0.730
C -0.630 -2.816 -3.392
N 0.180 -3.107 -4.564
N -0.583 -3.488 -5.708
N 0.577 1.226 -0.460
N 1.059 1.219 2.788
C -0.039 1.772 3.577
C -0.248 0.919 4.818
C -0.471 -0.535 4.418
N 0.564 -1.035 3.516
C 0.727 -0.147 2.388
H 3.172 2.457 0.422
H 2.897 0.753 0.742
H 3.546 1.789 2.022
H 1.463 3.101 2.078
H -3.103 2.954 -2.080
H -2.378 1.672 -3.035
H 1.315 -0.787 -3.575
H 1.763 -0.289 -1.913
H -1.221 -2.994 -0.411
H -1.646 -1.419 -1.100
H -0.377 -1.553 0.140
H -1.244 -3.669 -3.064
H -1.301 -1.988 -3.632
H 0.805 -3.876 -4.366
H -1.424 -3.983 -5.421
H -0.882 -2.636 -6.163
H -0.974 1.809 2.995
H 0.211 2.798 3.846
H 0.638 0.991 5.452
H -1.101 1.293 5.387
H -1.427 -0.626 3.895
H -0.518 -1.184 5.291
H 1.445 -1.078 4.014
H 1.511 -0.530 1.737
H -0.222 -0.169 1.829

Rotational constants (GHz): 0.375, 0.139, 0.118

## C[C@@H](c1nnc(N)c(C(=O)C[P@](C)CNN)n1)N1CCCNC1, C13H25N8OP

48
C[C@@H](c1nnc(N)c(C(=O)C[P@](C)CNN)n1)N1CCCNC1
C 3.003 1.357 0.571
C 1.498 1.307 0.785
C 0.919 -0.049 0.430
N 1.600 -1.134 0.784
N 1.083 -2.336 0.558
C -0.123 -2.432 -0.016
N -0.630 -3.670 -0.160
C -0.791 -1.257 -0.458
C -2.063 -1.306 -1.244
O -2.668 -2.358 -1.387
C -2.546 -0.029 -1.850
P -1.961 0.276 -3.594
C -2.659 -1.198 -4.439
C -0.176 -0.196 -3.486
N 0.066 -1.592 -3.158
N 1.447 -1.935 -3.044
N -0.262 -0.075 -0.213
N 1.132 1.757 2.132
C -0.294 2.032 2.265
C -0.560 2.707 3.602
C -0.004 1.847 4.731
N 1.391 1.474 4.517
C 1.566 0.871 3.215
H 3.519 0.590 1.142
H 3.234 1.190 -0.481
H 3.374 2.338 0.862
H 1.023 2.017 0.105
H -1.467 -3.779 -0.706
H -0.014 -4.440 0.024
H -3.634 -0.067 -1.911
H -2.236 0.828 -1.258
H -2.192 -1.295 -5.420
H -3.724 -1.032 -4.595
H -2.535 -2.121 -3.874
H 0.296 0.106 -4.432
H 0.257 0.425 -2.697
H -0.317 -2.189 -3.877
H 2.010 -1.342 -3.649
H 1.735 -1.751 -2.090
H -0.892 1.106 2.202
H -0.603 2.671 1.437
H -0.071 3.683 3.609
H -1.633 2.865 3.732
H -0.090 2.353 5.692
H -0.581 0.921 4.801
H 1.965 2.308 4.559
H 0.994 -0.068 3.213
H 2.614 0.621 3.072

Rotational constants (GHz): 0.417, 0.143, 0.137